One bond to hydrogen stretched or pressed: calculated positions (Å) and forces (kJ/mol/Å, ±0.9); atoms in the order of the SMILES, hydrogens last

molecule                             bond     relaxed length (Å)  length (Å)  force on H, away from its neighbour (kJ/mol/Å)  energy above the relaxed shape (kJ/mol)
C=C[C@@H](N/C=C\Oc1ccccc1)[S@](C)=O  C9–H24   1.080               1.296       -408.3                                          53.8
COC(=O)/C=C/P(=O)(OC)OC              C12–H23  1.087               1.197       -260.2                                          15.9
O=C(O)CCC(=O)/C=C/Br                 C8–H16   1.082               0.996       370.5                                           14.6

C=C[C@@H](N/C=C\Oc1ccccc1)[S@](C)=O

atom x y z Fx Fy Fz
C1 -1.453 -0.274 4.457 1.1 -0.3 0.1
C2 -1.695 -0.649 3.201 -0.3 3.0 -1.7
C3 -1.478 0.242 2.026 1.5 -0.9 0.1
N4 -1.016 -0.462 0.856 2.7 -1.2 0.8
C5 0.259 -1.025 0.941 -1.6 -0.3 0.5
C6 1.111 -1.093 -0.084 -2.4 -2.4 -0.6
O7 0.729 -0.599 -1.309 -0.7 -1.6 2.3
C8 1.699 -0.029 -2.092 -1.4 -5.1 25.5
C9 2.903 0.447 -1.587 79.1 -14.9 354.6
C10 3.822 1.026 -2.459 9.4 1.3 19.6
C11 3.542 1.136 -3.814 -4.7 -1.6 -2.0
C12 2.325 0.665 -4.302 -1.7 -0.8 -1.5
C13 1.404 0.080 -3.448 7.7 4.9 -2.2
S14 -3.042 1.091 1.542 -2.1 1.8 0.6
C15 -4.057 -0.370 1.291 2.4 0.0 -0.6
O16 -2.768 1.637 0.188 0.0 -0.8 0.3
H17 -1.045 0.703 4.680 -0.2 -0.2 0.8
H18 -1.653 -0.934 5.288 -0.4 0.2 0.3
H19 -2.090 -1.633 2.981 -0.7 -1.8 -0.3
H20 -0.836 1.087 2.308 -0.4 0.4 -0.6
H21 -1.140 0.105 0.022 -0.2 0.3 0.2
H22 0.524 -1.489 1.881 -0.4 0.2 -1.4
H23 2.060 -1.604 -0.032 -1.6 -1.1 0.5
H24 3.155 0.378 -0.318 -82.2 22.7 -399.3
H25 4.758 1.398 -2.067 -0.4 0.1 -1.3
H26 4.259 1.589 -4.484 -0.1 -0.6 2.4
H27 2.094 0.750 -5.355 0.4 -0.1 1.3
H28 0.456 -0.293 -3.806 -0.8 -0.9 1.1
H29 -3.526 -1.066 0.647 0.0 -0.4 -0.3
H30 -4.303 -0.815 2.252 0.0 -0.6 1.4
H31 -4.960 -0.009 0.806 -2.0 0.9 -0.6

COC(=O)/C=C/P(=O)(OC)OC

atom x y z Fx Fy Fz
C1 1.755 3.652 -2.574 1.4 2.8 0.9
O2 1.434 2.874 -1.415 -0.1 1.7 -0.8
C3 0.912 1.670 -1.685 -1.1 -2.4 -1.3
O4 0.716 1.253 -2.799 0.5 1.1 1.3
C5 0.613 0.935 -0.430 0.6 1.1 2.2
C6 0.120 -0.304 -0.477 0.1 -1.1 -3.2
P7 -0.271 -1.169 1.027 -2.8 5.7 2.5
O8 0.080 -0.452 2.250 1.0 0.8 -0.3
O9 -1.808 -1.547 0.917 -0.3 -1.0 -0.8
C10 -2.772 -0.590 1.377 -1.7 0.8 0.6
O11 0.413 -2.560 0.772 3.1 -10.9 11.9
C12 0.400 -3.534 1.827 82.0 104.2 193.7
H13 2.158 4.584 -2.197 -1.1 -2.5 -0.5
H14 2.489 3.132 -3.183 0.4 -0.6 -0.1
H15 0.861 3.828 -3.166 -0.3 -0.1 0.1
H16 0.814 1.428 0.512 -0.1 -0.9 -0.7
H17 -0.067 -0.774 -1.435 0.3 0.5 1.3
H18 -3.737 -1.086 1.344 1.6 0.6 0.3
H19 -2.536 -0.279 2.392 -0.3 -0.5 -0.8
H20 -2.785 0.278 0.719 0.2 -0.9 0.3
H21 1.062 -4.333 1.513 4.1 4.2 6.0
H22 -0.608 -3.918 1.963 0.3 5.1 7.4
H23 0.797 -3.043 2.844 -87.7 -107.7 -220.0

O=C(O)CCC(=O)/C=C/Br

atom x y z Fx Fy Fz
O1 1.390 -1.891 0.412 -1.5 -2.9 1.4
C2 1.995 -1.028 -0.168 2.2 4.4 -1.5
O3 3.011 -1.288 -1.011 -0.2 -2.6 0.2
C4 1.754 0.450 -0.026 -0.1 -0.1 0.7
C5 0.431 0.724 0.655 0.9 -0.7 -2.4
C6 -0.743 0.337 -0.215 -5.6 -1.1 -4.9
O7 -0.599 -0.002 -1.371 3.0 -0.5 -3.2
C8 -2.082 0.418 0.427 19.8 -99.6 -340.2
C9 -3.167 0.111 -0.280 4.1 -1.5 -7.5
Br10 -4.897 0.170 0.429 1.3 0.6 0.4
H11 3.108 -2.249 -1.031 -0.2 2.0 -0.3
H12 2.583 0.860 0.552 -0.6 -0.1 -0.3
H13 1.793 0.900 -1.016 0.1 -0.5 0.9
H14 0.329 1.785 0.897 -0.1 1.0 0.2
H15 0.356 0.176 1.595 0.0 -0.7 2.0
H16 -2.143 0.696 1.381 -21.4 103.4 355.1
H17 -3.113 -0.195 -1.314 -1.5 -0.9 -0.5